Geometry, computed (gas phase, Å, at the energy minimum):

21
C6H9F2NO2S
H -0.75 0.80 0.89
C 0.63 2.26 0.05
O -0.47 -1.99 0.32
C -0.33 1.07 -0.08
F -2.31 0.36 -1.12
C 0.62 -1.23 0.30
H -0.34 -2.60 2.30
C 0.49 -0.11 -0.70
H -1.20 1.77 -1.96
H 0.11 3.22 -0.03
O 1.58 -1.38 1.02
H 0.36 -3.71 1.12
H 2.46 0.13 -0.31
H -1.41 -3.53 1.22
H 1.17 2.23 1.00
N 1.83 0.34 -1.08
H -0.03 -0.48 -1.58
F -2.23 2.41 -0.39
C -0.46 -3.03 1.31
S 1.78 2.03 -1.32
C -1.49 1.43 -0.97
SMILES: COC(=O)[C@@H]1NSC[C@H]1C(F)F